Calculated electron affinities of radicals (gas phase, 298.15 K, ±2 kJ/mol)

| radical | anion | electron affinity (kJ/mol) |
| --- | --- | --- |
| [CH2]C(=O)ON(C#CC)C(=O)O | [CH2-]C(=O)ON(C#CC)C(=O)O | 253.4 |
| CC#CN(OC(C)=O)C([O])=O | CC#CN(OC(C)=O)C(=O)[O-] | 411.3 |
| O=C([CH]Br)CBr | O=C([CH-]Br)CBr | 235.9 |
| [O]C(=O)CS(=O)(=O)NCCl | O=C([O-])CS(=O)(=O)NCCl | 442.5 |
| O=C(O)[CH]S(=O)(=O)NCCl | O=C(O)[CH-]S(=O)(=O)NCCl | 326.1 |
| O=C(O)CS(=O)(=O)[N]CCl | O=C(O)CS(=O)(=O)[N-]CCl | 427.8 |